# Computed geometry and vibrations of COc1ccc(C=C=CCN)cc1, C11H13NO (gas phase, Å, at the energy minimum)

26
COc1ccc(C=C=CCN)cc1
C 0.25 0.81 -0.27
C 0.96 -1.16 1.11
H -1.66 0.98 -5.53
H 0.98 0.12 5.31
C -0.24 1.35 -1.44
H -0.42 -0.22 -5.09
H -1.14 0.36 3.31
N -0.76 0.01 4.18
C -1.31 0.31 -4.75
H 0.54 1.59 4.49
C 0.45 -0.57 -0.13
H 0.49 1.47 0.56
H 1.08 -2.24 1.12
C -0.36 -0.86 -2.40
C -0.55 0.51 -2.52
C 1.30 -0.49 2.19
C 0.14 -1.39 -1.21
C 1.59 0.20 3.27
H 2.60 0.57 3.40
H -0.59 -1.53 -3.22
H -0.73 -1.00 4.07
O -1.02 1.13 -3.63
H -2.10 -0.41 -4.51
C 0.59 0.51 4.36
H -0.39 2.41 -1.56
H 0.28 -2.46 -1.12

Frequencies (harmonic, cm-1): 31, 44, 72, 82, 121, 151, 208, 227, 262, 282, 327, 352, 376, 406, 428, 488, 526, 591, 642, 683, 705, 752, 763, 823, 845, 849, 862, 885, 923, 930, 948, 982, 1029, 1081, 1094, 1128, 1155, 1183, 1183, 1193, 1214, 1227, 1275, 1293, 1333, 1338, 1371, 1394, 1437, 1472, 1480, 1492, 1506, 1518, 1554, 1628, 1661, 1670, 2009, 3021, 3039, 3076, 3089, 3126, 3138, 3158, 3175, 3179, 3205, 3221, 3496, 3574
Zero-point energy: 5.888 eV
Entropy at 298.15 K (vibrations below 60 cm^-1 counted as 60): 474.8 J/(mol K)
Rotational constants (GHz): 2.344, 0.306, 0.291